## Enthalpies of homolysis of CC(O)CS(C)(=O)=O, calculated (gas phase, 298.15 K, from a machine-learned potential, ±1.9 kJ/mol)

bond: radicals formed, enthalpy of homolysis (kJ/mol)
O-H: CC([O])CS(C)(=O)=O + hydrogen atom ([H]), 453.8
C-H: [CH2]S(=O)(=O)CC(C)O + hydrogen atom ([H]), 437.3
C-H: [CH2]C(O)CS(C)(=O)=O + hydrogen atom ([H]), 431.4
C-H: CC(O)[CH]S(C)(=O)=O + hydrogen atom ([H]), 424.5
C-O: C[CH]CS(C)(=O)=O + hydroxyl radical ([OH]), 399.4
C-H: C[C](O)CS(C)(=O)=O + hydrogen atom ([H]), 383.3
C-C: C[CH]O + [CH2]S(C)(=O)=O, 382.6
C-C: methyl radical ([CH3]) + CS(=O)(=O)C[CH]O, 354.3
C-S: [CH2]C(C)O + C[S](=O)=O, 311.9
C-S: CC(O)C[S](=O)=O + methyl radical ([CH3]), 302.5